Calculated conformers of N=C(CCO)c1ccc(Cl)cc1 (gas phase, atoms numbered as in the SMILES, hydrogens last, ±0.4 kJ/mol):

{"conformer": "1", "shape": "N1-C2-C3-C4 -12°; C2-C3-C4-O5 65°; C3-C4-O5-H18 -63°; N1-C2-C6-C7 30°; hydrogen bond O5-H···N1 2.08 Å", "delta_e_kj_per_mol": 0.0}
{"conformer": "2", "shape": "N1-C2-C3-C4 4°; C2-C3-C4-O5 -63°; C3-C4-O5-H18 65°; N1-C2-C6-C7 -144°; hydrogen bond O5-H···N1 2.10 Å", "delta_e_kj_per_mol": 1.0}
{"conformer": "3", "shape": "N1-C2-C3-C4 -81°; C2-C3-C4-O5 -67°; C3-C4-O5-H18 71°; N1-C2-C6-C7 167°", "delta_e_kj_per_mol": 12.8}
{"conformer": "4", "shape": "N1-C2-C3-C4 102°; C2-C3-C4-O5 176°; C3-C4-O5-H18 176°; N1-C2-C6-C7 -4°", "delta_e_kj_per_mol": 12.8}